Reaction enthalpies from bond strengths, computed (isolated molecules, 298.15 K, bond dissociation enthalpies in kJ/mol, machine-learned potential, ±3 kJ/mol)

CC(C)(C)c1ccc(-c2ccccc2)[nH]1 + CCl → Cc1ccc(C(C)(C)C)[nH]1 + Clc1ccccc1; broken C-C in CC(C)(C)c1ccc(-c2ccccc2)[nH]1 529.1, C-Cl in CCl 349.7; formed C-C in Cc1ccc(C(C)(C)C)[nH]1 463.2, C-Cl in Clc1ccccc1 405.4; ΔH 878.8 - 868.6 = 10.2 kJ/mol

CC(C)c1cccc(C(=O)CC(=O)O)c1 + S → CC(C)c1cccc(S)c1 + O=CCC(=O)O; broken C-C in CC(C)c1cccc(C(=O)CC(=O)O)c1 417.8, S-H in S 380.5; formed C-S in CC(C)c1cccc(S)c1 366.6, C-H in O=CCC(=O)O 377.2; ΔH 798.3 - 743.8 = 54.5 kJ/mol